Computed isomers of C5H6F3NO3 (gas phase, 298.15 K, ±0.2 kcal/mol)

isomer                  ΔH relative to the lowest isomer listed (kcal/mol)
COC(=O)C/N=C/OC(F)(F)F  0.9
COC(=O)C/N=C\OC(F)(F)F  0.0